**Reaction energies (calculated, gas phase, 298.15 K, ±0.9 kcal/mol)**

reaction	type	reaction enthalpy (kcal/mol)
O=C(Cc1ccc(F)cc1)NCB(O)O + ClCl (chlorine) ⇌ O=C(NCB(O)O)C(Cl)c1ccc(F)cc1 + Cl (hydrogen chloride)	chlorination of a saturated carbon	-25.4
O=C(Cc1ccc(F)cc1)NCB(O)O + ClCl (chlorine) ⇌ O=C(Cc1ccc(F)cc1Cl)NCB(O)O + Cl (hydrogen chloride)	chlorination of the aromatic ring	-30.0
O=C(Cc1ccc(F)cc1)NCB(O)O + ClCl (chlorine) ⇌ O=C(Cc1ccc(F)cc1)NC(Cl)B(O)O + Cl (hydrogen chloride)	chlorination of a saturated carbon	-29.4
O=C(Cc1ccc(F)cc1)NCB(O)O + O (water) ⇌ NCB(O)O + O=C(O)Cc1ccc(F)cc1	hydrolysis of the C(=O)-N bond	8.7
C#Cc1cccc(C(=O)COC)c1 + CO (methanol) ⇌ C#Cc1cccc(C(O)(COC)OC)c1	addition of methanol to the carbonyl group	-11.5
C#Cc1cccc(C(=O)COC)c1 + O (water) ⇌ C#Cc1cccc(C(O)(O)COC)c1	hydration of the carbonyl group	-7.1
C#Cc1cccc(C(=O)COC)c1 + O[N+](=O)[O-] (nitric acid) ⇌ C#Cc1cc(C(=O)COC)ccc1[N+](=O)[O-] + O (water)	nitration of the aromatic ring with nitric acid	-24.4
C#Cc1cccc(C(=O)COC)c1 + C (methane) ⇌ C#C (acetylene) + COCC(=O)c1cccc(C)c1	exchange of groups with methane	7.6
CSNC(=O)NN(C)C + ClCl (chlorine) ⇌ CN(C)NC(=O)NSCCl + Cl (hydrogen chloride)	chlorination of a saturated carbon	-28.4
CSNC(=O)NN(C)C + O (water) ⇌ CN(C)N + CSNC(=O)O	hydrolysis of the C(=O)-N bond	5.9
CSNC(=O)NN(C)C + O (water) ⇌ CN(C)NC(=O)O + CSN	hydrolysis of the C(=O)-N bond	4.1
CSNC(=O)NN(C)C + ClCl (chlorine) ⇌ CSNC(=O)NN(C)CCl + Cl (hydrogen chloride)	chlorination of a saturated carbon	-32.1
COC(=O)C1CCC(=O)C(C(=O)OC)C1 + O (water) ⇌ COC(=O)C1CCC(O)(O)C(C(=O)OC)C1	hydration of the carbonyl group	-10.8
COC(=O)C1CCC(=O)C(C(=O)OC)C1 + O (water) ⇌ CO (methanol) + COC(=O)C1CC(C(=O)O)CCC1=O	hydrolysis of the C(=O)-O bond	5.3
COC(=O)C1CCC(=O)C(C(=O)OC)C1 + C#N (hydrogen cyanide) ⇌ COC(=O)C1CCC(O)(C#N)C(C(=O)OC)C1	addition of hydrogen cyanide to the carbonyl group	-15.0
COC(=O)C1CCC(=O)C(C(=O)OC)C1 + ClCl (chlorine) ⇌ COC(=O)C1CC(C(=O)OC)C(Cl)CC1=O + Cl (hydrogen chloride)	chlorination of a saturated carbon	-29.2
COc1ccc(C2CCC=C2N(C)C)cc1 + O (water) ⇌ COc1ccc(C2CCCC2(O)N(C)C)cc1	addition of water to the C=C bond	-7.6
COc1ccc(C2CCC=C2N(C)C)cc1 + ClCl (chlorine) ⇌ COc1ccc(C2CCC=C2N(C)C)cc1Cl + Cl (hydrogen chloride)	chlorination of the aromatic ring	-27.9
COc1ccc(C2CCC=C2N(C)C)cc1 + ClCl (chlorine) ⇌ CN(C)C1=CCCC1c1ccc(OCCl)cc1 + Cl (hydrogen chloride)	chlorination of a saturated carbon	-30.2
COc1ccc(C2CCC=C2N(C)C)cc1 + O[N+](=O)[O-] (nitric acid) ⇌ COc1ccc(C2CCC=C2N(C)C)cc1[N+](=O)[O-] + O (water)	nitration of the aromatic ring with nitric acid	-25.8
O=C1OC(C(=O)O)CC1Cc1ccccc1 + ClCl (chlorine) ⇌ O=C1OC(C(=O)O)CC1Cc1ccccc1Cl + Cl (hydrogen chloride)	chlorination of the aromatic ring	-29.3
O=C1OC(C(=O)O)CC1Cc1ccccc1 + O[N+](=O)[O-] (nitric acid) ⇌ O=C1OC(C(=O)O)CC1Cc1cccc([N+](=O)[O-])c1 + O (water)	nitration of the aromatic ring with nitric acid	-30.7
O=C1OC(C(=O)O)CC1Cc1ccccc1 + ClCl (chlorine) ⇌ O=C1OC(C(=O)O)CC1Cc1ccc(Cl)cc1 + Cl (hydrogen chloride)	chlorination of the aromatic ring	-29.4
O=C1OC(C(=O)O)CC1Cc1ccccc1 + CN (methylamine) ⇌ CNC(=O)C1CC(Cc2ccccc2)C(=O)O1 + O (water)	condensation of the acid with methylamine	-11.1
CC(C)c1cc(C(O)(F)c2cncnc2)cc(C=O)c1Cl + ClCl (chlorine) ⇌ CC(CCl)c1cc(C(O)(F)c2cncnc2)cc(C=O)c1Cl + Cl (hydrogen chloride)	chlorination of a saturated carbon	-28.1
CC(C)c1cc(C(O)(F)c2cncnc2)cc(C=O)c1Cl + [H][H] (hydrogen) ⇌ CC(C)c1cc(C(O)(F)c2cncnc2)cc(CO)c1Cl	hydrogenation of the C=O bond	-17.0
CC(C)c1cc(C(O)(F)c2cncnc2)cc(C=O)c1Cl + O[N+](=O)[O-] (nitric acid) ⇌ CC(C)c1cc(C(O)(F)c2cnc([N+](=O)[O-])nc2)cc(C=O)c1Cl + O (water)	nitration of the aromatic ring with nitric acid	-23.9
CC(C)c1cc(C(O)(F)c2cncnc2)cc(C=O)c1Cl + O[N+](=O)[O-] (nitric acid) ⇌ CC(C)c1c(Cl)c(C=O)cc(C(O)(F)c2cncnc2)c1[N+](=O)[O-] + O (water)	nitration of the aromatic ring with nitric acid	-20.0